Bonds broken and formed (calculated, isolated molecules, 298.15 K, bond dissociation enthalpies in kJ/mol, from a machine-learned potential, ±2 kJ/mol):

BrN1CCN(Cc2ccccc2)CC1 + C -> Cc1ccccc1 + CN1CCN(Br)CC1: ΔH 24.0 kJ/mol
  broken: C-C in BrN1CCN(Cc2ccccc2)CC1 401.8, C-H in C 438.0
  formed: C-C in Cc1ccccc1 431.1, C-H in CN1CCN(Br)CC1 384.7

COc1ccc2nc(S(C)(=O)=O)[nH]c2c1 + Cl -> CS(=O)(=O)c1nc2ccc(Cl)cc2[nH]1 + CO: ΔH 16.1 kJ/mol
  broken: C-O in COc1ccc2nc(S(C)(=O)=O)[nH]c2c1 427.5, Cl-H in Cl 431.1
  formed: C-Cl in CS(=O)(=O)c1nc2ccc(Cl)cc2[nH]1 404.4, O-H in CO 438.1

C#CCNc1cccc(C(N)=O)c1 + Cl -> NC(=O)c1cccc(Cl)c1 + C#CCN: ΔH 27.4 kJ/mol
  broken: C-N in C#CCNc1cccc(C(N)=O)c1 424.9, Cl-H in Cl 431.1
  formed: C-Cl in NC(=O)c1cccc(Cl)c1 404.5, N-H in C#CCN 424.1

C=C(F)COC=CCN + Br -> C=C(F)COC=CBr + CN: ΔH 39.9 kJ/mol
  broken: C-C in C=C(F)COC=CCN 397.4, Br-H in Br 364.7
  formed: C-Br in C=C(F)COC=CBr 334.4, C-H in CN 387.8